**Calculated bond lengths and angles (gas phase, atoms numbered as in the SMILES, hydrogens last)**

**C[Si](C)(C)[C@H]1C[C@H]1Oc1ccccc1**

bond	length (Å)
C1-Si2	1.867
Si2-C3	1.870
Si2-C4	1.866
Si2-C5	1.869
C5-C6	1.529
C6-C7	1.479
C7-O8	1.400
O8-C9	1.365
C9:C10	1.392
C10:C11	1.394
C11:C12	1.387
C12:C13	1.394
C13:C14	1.386
C7-C5	1.504
C14:C9	1.395

angle	value (degrees)
C1-Si2-C3	109.0
C1-Si2-C4	110.0
C1-Si2-C5	110.6
C3-Si2-C4	109.4
C3-Si2-C5	106.0
C4-Si2-C5	111.7
Si2-C5-C6	120.1
Si2-C5-C7	126.5
C6-C5-C7	58.4
C5-C6-C7	60.0
C6-C7-O8	115.6
C6-C7-C5	61.7
O8-C7-C5	119.8
C7-O8-C9	116.6

**C[Si](C)(C)[C@H]1C[C@H]1c1ccco1**

bond	length (Å)
C1-Si2	1.867
Si2-C3	1.868
Si2-C4	1.870
Si2-C5	1.866
C5-C6	1.513
C6-C7	1.497
C7-C8	1.468
C8:C9	1.358
C9:C10	1.432
C10:C11	1.354
C11:O12	1.360
C7-C5	1.520
O12:C8	1.368

angle	value (degrees)
C1-Si2-C3	109.9
C1-Si2-C4	109.5
C1-Si2-C5	109.2
C3-Si2-C4	109.0
C3-Si2-C5	112.2
C4-Si2-C5	106.9
Si2-C5-C6	123.2
Si2-C5-C7	125.4
C6-C5-C7	59.2
C5-C6-C7	60.6
C6-C7-C8	118.9
C6-C7-C5	60.2
C8-C7-C5	120.6
C7-C8-C9	133.4

**(4-methylphenyl)cyclopropane, Cc1ccc(C2CC2)cc1**

bond	length (Å)
C1-C2	1.502
C2:C3	1.392
C3:C4	1.390
C4:C5	1.394
C5-C6	1.483
C6-C7	1.508
C7-C8	1.497
C5:C9	1.396
C9:C10	1.389
C10:C2	1.395
C8-C6	1.508

angle	value (degrees)
C1-C2-C3	121.1
C1-C2-C10	121.1
C3-C2-C10	117.8
C2-C3-C4	121.1
C3-C4-C5	121.1
C4-C5-C6	119.9
C4-C5-C9	117.8
C6-C5-C9	122.3
C5-C6-C7	120.7
C5-C6-C8	120.5
C7-C6-C8	59.5
C6-C7-C8	60.2
C7-C8-C6	60.2
C5-C9-C10	120.9